# Tautomeric equilibria, calculated (isolated molecules, 298.15 K, ±1.9 kJ/mol)

tautomer A,tautomer B,ΔH (A to B) (kJ/mol),ΔG (A to B) (kJ/mol)
C=CC1COC(NC(C)=O)C1,C=CC1COC(N=C(C)O)C1,37.0,41.3
C=CC1COC(NC(C)=O)C1,C=CC1COC(NC(=C)O)C1,99.0,104.2
CC(=O)C1CC(Br)CO1,CC(O)=C1CC(Br)CO1,31.7,31.7
CC(=O)C1CC(Br)CO1,C=C(O)C1CC(Br)CO1,49.1,50.8
CC(=O)C1CC(C#N)CO1,C=C(O)C1CC(C#N)CO1,45.0,45.3
CC(=O)C1CC(C#N)CO1,CC(O)=C1CC(C#N)CO1,28.5,28.0